## Isomers (computed, gas phase, 298.15 K)

### C6H8O2S (±0.8 kJ/mol)

isomer: enthalpy above the lowest of these (kJ/mol)
CC(=O)/C=C\C(=O)CS: 11.0
CC(=O)/C=C/C(=O)CS: 0.0

### C8H11F (±0.8 kJ/mol)

C=CC[C@@H]1C[C@@H]1/C=C/F: 7.5
C=CC[C@@H]1C[C@H]1/C=C/F: 5.6
C=CC[C@@H]1C[C@@H]1/C=C\F: 3.1
C=CC[C@@H]1C[C@H]1/C=C\F: 0.0

### C13H22N3O3PS3 (±1.4 kJ/mol)

CS[C@@]1(C(=O)OCP(C)C)C[C@@H](N)[C@H](OCc2nncs2)CS1: 3.1
CS[C@@]1(C(=O)OCP(C)C)C[C@@H](N)[C@@H](OCc2nncs2)CS1: 0.5
CS[C@@]1(C(=O)OCP(C)C)C[C@H](N)[C@@H](OCc2nncs2)CS1: 0.0
CS[C@@]1(C(=O)OCP(C)C)C[C@H](N)[C@H](OCc2nncs2)CS1: 0.0

### C9H18O2 (±0.9 kJ/mol)

CCO[C@@H]1CCCC[C@@H]1CO: 2.8
CCO[C@@H]1CCCC[C@H]1CO: 0.0

### C6H13PS (±1.5 kJ/mol)

CS[C@@H]1C[C@H]1P(C)C: 94.1
CP(C)[C@@H]1C[C@@]1(C)S: 82.0
CS[P@@H]CC1CCC1: 81.0
CSC/C=C/P(C)C: 70.8
CCCC(=S)P(C)C: 50.9
CP(C)[C@@H]1CCCS1: 0.0

### C18H27N3O (±1.3 kJ/mol)

CC(C)(C)[C@@H](CC[C@@H]1CCCOC1)n1nnc2ccccc21: 3.1
CC(C)(C)[C@@H](CC[C@H]1CCCOC1)n1nnc2ccccc21: 0.0

### C15H17NO (±3 kJ/mol)

C=C[C@@H](O/C=C/C(C)C)c1ccc(C#N)cc1: 251.3
CN(C)c1cccc(COc2ccccc2)c1: 169.6
COc1ccc(-c2ccc(N(C)C)cc2)cc1: 163.3
COCNc1cccc(Cc2ccccc2)c1: 139.5
COc1ccc(-c2cccnc2C(C)C)cc1: 119.3
CC(=O)N[C@H]1C=C[C@H](c2ccc(C)cc2)C=C1: 114.2
NCc1cc(CO)ccc1Cc1ccccc1: 106.6
N[C@@H](CCc1ccccc1)Oc1ccccc1: 98.3
Nc1ccc([C@@H](CCO)c2ccccc2)cc1: 90.4
O[C@@H](c1cccc2ccccc12)[C@@H]1CCCN1: 84.3
CC(=O)c1ccc2ccc(C(C)(C)C)nc2c1: 32.4
CC(=O)Nc1cccc2ccc(C(C)C)cc12: 0.0

### C4H5BrF3N (±0.8 kJ/mol)

FC(F)(F)C/N=C\CBr: 15.8
FC(F)(F)C/N=C/CBr: 0.0